Conformers (computed, gas phase, atoms numbered as in the SMILES, hydrogens last, from a machine-learned potential, ±0.1 kcal/mol)

O=[N+]([O-])c1ccc(Cc2cccc(Br)c2)cc1:

conformer: shape | ΔE (kcal/mol)
1: O1-N2-C4-C5 1°; C6-C7-C8-C9 -50°; C7-C8-C9-C10 -64° | 0.00
2: O1-N2-C4-C5 -1°; C6-C7-C8-C9 -61°; C7-C8-C9-C10 -51° | 0.04
3: O1-N2-C4-C5 -1°; C6-C7-C8-C9 -133°; C7-C8-C9-C10 55° | 0.04
4: O1-N2-C4-C5 0°; C6-C7-C8-C9 58°; C7-C8-C9-C10 -117° | 0.04

C=C(/C=C/[Si](C)(C)C)NC(C)=O:

1: C1-C2-C3-C4 176°; C3-C4-Si5-C6 0°; C1-C2-N9-C10 -4°; C2-N9-C10-C11 -179° | 0.00
2: C1-C2-C3-C4 -171°; C3-C4-Si5-C6 -1°; C1-C2-N9-C10 42°; C2-N9-C10-C11 3° | 2.00
3: C1-C2-C3-C4 -35°; C3-C4-Si5-C6 1°; C1-C2-N9-C10 -4°; C2-N9-C10-C11 177° | 2.71
4: C1-C2-C3-C4 -34°; C3-C4-Si5-C6 0°; C1-C2-N9-C10 152°; C2-N9-C10-C11 -175° | 3.25
5: C1-C2-C3-C4 -34°; C3-C4-Si5-C6 -119°; C1-C2-N9-C10 152°; C2-N9-C10-C11 -178° | 3.30

C#Cc1ncccc1C(=O)O:

1: C7-C8-C9-O10 174°; C8-C9-O11-H16 180° | 0.00
2: C7-C8-C9-O10 0°; C8-C9-O11-H16 0° | 0.19
3: C7-C8-C9-O10 -129°; C8-C9-O11-H16 9° | 5.72

COC(=O)[C@H]1C(=O)NC(=O)[C@H]1CCl:

1: C1-O2-C3-O4 0°; O2-C3-C5-C6 111°; C9-C11-C12-Cl13 -180° | 0.00
2: C1-O2-C3-O4 -1°; O2-C3-C5-C6 -59°; C9-C11-C12-Cl13 -175° | 1.75
3: C1-O2-C3-O4 3°; O2-C3-C5-C6 -3°; C9-C11-C12-Cl13 60° | 1.76
4: C1-O2-C3-O4 -4°; O2-C3-C5-C6 170°; C9-C11-C12-Cl13 59° | 2.75
5: C1-O2-C3-O4 2°; O2-C3-C5-C6 111°; C9-C11-C12-Cl13 -83° | 3.67